# Bonds broken and formed (calculated, isolated molecules, 298.15 K, bond dissociation enthalpies in kJ/mol, ±2 kJ/mol)

CCC1CC(S)CCC1=O + OO -> O + CC(O)C1CC(S)CCC1=O: ΔH -277 kJ/mol
  broken: H-C in CCC1CC(S)CCC1=O 415, O-O in OO 210
  formed: H-O in O 496, C-O in CC(O)C1CC(S)CCC1=O 406

CCC1CCC(=O)C(C#N)C1 + CCl -> C + N#CC1CC(CCCl)CCC1=O: ΔH -18 kJ/mol
  broken: H-C in CCC1CCC(=O)C(C#N)C1 424, C-Cl in CCl 350
  formed: H-C in C 438, C-Cl in N#CC1CC(CCCl)CCC1=O 354